# Calculated conformers (gas phase, atoms numbered as in the SMILES, hydrogens last, ±0.004 eV)

## Cl[C@@H]1O[C@@H](OCn2cccn2)CC[C@H](Br)[C@H]2c3cnnnc3C[C@H]21

conformer: shape, energy above the lowest (eV)
1: O3-C4-O5-C6 -126°; C4-O5-C6-N7 -71°; O5-C6-N7-C8 -82°, 0.000
2: O3-C4-O5-C6 -71°; C4-O5-C6-N7 -72°; O5-C6-N7-C8 -76°, 0.057
3: O3-C4-O5-C6 -86°; C4-O5-C6-N7 61°; O5-C6-N7-C8 71°, 0.083
4: O3-C4-O5-C6 -68°; C4-O5-C6-N7 -180°; O5-C6-N7-C8 -83°, 0.102
5: O3-C4-O5-C6 -70°; C4-O5-C6-N7 -173°; O5-C6-N7-C8 78°, 0.139

## COc1cc(CC/C=N/O)cn1C=O

1: C1-O2-C3-C4 0°; C4-C5-C6-C7 63°; C5-C6-C7-C8 62°; C6-C7-C8-N9 119°; C8-N9-O10-H24 180°, 0.000
2: C1-O2-C3-C4 0°; C4-C5-C6-C7 66°; C5-C6-C7-C8 180°; C6-C7-C8-N9 116°; C8-N9-O10-H24 -179°, 0.003
3: C1-O2-C3-C4 -1°; C4-C5-C6-C7 59°; C5-C6-C7-C8 61°; C6-C7-C8-N9 -122°; C8-N9-O10-H24 -179°, 0.004
4: C1-O2-C3-C4 0°; C4-C5-C6-C7 -63°; C5-C6-C7-C8 -61°; C6-C7-C8-N9 122°; C8-N9-O10-H24 179°, 0.004
5: C1-O2-C3-C4 0°; C4-C5-C6-C7 83°; C5-C6-C7-C8 -58°; C6-C7-C8-N9 -111°; C8-N9-O10-H24 178°, 0.006

## COc1cc(CC/C=N\O)cn1C=O

1: C1-O2-C3-C4 0°; C4-C5-C6-C7 63°; C5-C6-C7-C8 63°; C6-C7-C8-N9 178°; C8-N9-O10-H24 -179°, 0.000
2: C1-O2-C3-C4 0°; C4-C5-C6-C7 64°; C5-C6-C7-C8 -179°; C6-C7-C8-N9 81°; C8-N9-O10-H24 179°, 0.004
3: C1-O2-C3-C4 0°; C4-C5-C6-C7 66°; C5-C6-C7-C8 62°; C6-C7-C8-N9 81°; C8-N9-O10-H24 179°, 0.011
4: C1-O2-C3-C4 1°; C4-C5-C6-C7 -54°; C5-C6-C7-C8 -60°; C6-C7-C8-N9 133°; C8-N9-O10-H24 -179°, 0.016
5: C1-O2-C3-C4 1°; C4-C5-C6-C7 -174°; C5-C6-C7-C8 180°; C6-C7-C8-N9 82°; C8-N9-O10-H24 178°, 0.024

## O=C[C@@H]1C[C@@H]1Oc1cccc2ncncc12

1: O1-C2-C3-C4 -147°; C4-C5-O6-C7 -150°; C5-O6-C7-C8 4°, 0.000
2: O1-C2-C3-C4 13°; C4-C5-O6-C7 -147°; C5-O6-C7-C8 -3°, 0.017